Geometry and vibrations of Cc1ccc(/C=C\C(=O)CCC#N)cc1, C13H13NO (calculated, gas phase, Å, at the energy minimum)

Harmonic vibrations (cm^-1): 24, 39, 41, 66, 75, 93, 139, 190, 201, 246, 279, 334, 338, 362, 401, 418, 474, 482, 519, 584, 595, 648, 679, 710, 743, 773, 786, 833, 842, 861, 871, 961, 971, 992, 998, 1007, 1012, 1038, 1059, 1065, 1132, 1137, 1203, 1205, 1215, 1241, 1250, 1271, 1325, 1343, 1366, 1392, 1418, 1423, 1442, 1463, 1468, 1496, 1500, 1550, 1611, 1658, 1667, 1741, 2298, 3040, 3046, 3079, 3106, 3122, 3131, 3133, 3148, 3168, 3177, 3181, 3185, 3194
Zero-point energy: 594 kJ/mol
Entropy at 298.15 K (vibrations below 60 cm^-1 counted as 60): 509.7 J/(mol K)
Rotational constants (GHz): 0.893, 0.452, 0.334

28
Cc1ccc(/C=C\C(=O)CCC#N)cc1 C13H13NO
N 1.8520 1.7080 2.1601
C -1.0016 -1.0691 -0.2393
H -3.0303 0.8302 -2.1923
C 1.8712 -1.8978 0.7042
H -2.0594 3.6250 0.0942
H 3.9997 -0.2842 1.0236
H -2.1186 -1.4494 -2.0352
C 0.7668 -2.7895 0.2619
C -0.7064 -0.1112 0.7325
H -0.9563 1.9033 1.3959
C -2.0593 1.5385 -0.4129
C -2.6380 2.9216 -0.5007
H -0.0833 -0.3707 1.5782
C -1.2200 1.1766 0.6390
H -1.1118 -3.2190 -0.5063
C -1.8649 -0.7149 -1.2814
H 3.6773 0.8948 -0.2521
O 2.4857 -2.1357 1.7243
H -3.6636 2.9354 -0.1300
H 0.9950 -3.8437 0.3597
C 3.2134 0.2328 0.4770
H -2.6558 3.2744 -1.5308
C 2.3168 -0.7821 -0.2255
H 1.4608 -0.3067 -0.6985
H 2.8875 -1.2692 -1.0210
C 2.4661 1.0573 1.4281
C -2.3764 0.5708 -1.3696
C -0.4465 -2.4258 -0.1830